# Calculated acidities (isolated molecules, 298.15 K, ±0.6 kcal/mol)

## CN(CS(C)(=O)=O)C(=O)CC(N)=O

ion formed: atom | deprotonation enthalpy (kcal/mol)
CN(CS(C)(=O)=O)C(=O)CC([NH-])=O: N | 342.1
CN(CS(C)(=O)=O)C(=O)[CH-]C(N)=O: C | 345.0
CN([CH-]S(C)(=O)=O)C(=O)CC(N)=O: C | 351.2
[CH2-]S(=O)(=O)CN(C)C(=O)CC(N)=O: C | 352.4

## COC(CCc1ccccc1)(OC)S(C)=O

[CH2-]S(=O)C(CCc1ccccc1)(OC)OC: C | 370.5

## O=CC(O)CC(=O)COc1ccccc1

O=CC(O)[CH-]C(=O)COc1ccccc1: C | 341.0
O=CC(O)CC(=O)[CH-]Oc1ccccc1: C | 341.2
O=C[C-](O)CC(=O)COc1ccccc1: C | 345.3
O=CC([O-])CC(=O)COc1ccccc1: O | 350.4

## CC(=O)c1csc(C=O)n1

[CH2-]C(=O)c1csc(C=O)n1: C | 354.3

## NCc1ccc2ccc(C3CC3)nc2c1

[NH-]Cc1ccc2ccc(C3CC3)nc2c1: N | 385.3

## COC1CC(=O)N(S)C1

COC1CC(=O)N([S-])C1: S | 336.8
COC1[CH-]C(=O)N(S)C1: C | 360.7

## CP(CC(F)F)c1ccc(NC(=O)c2nnc3nn[nH]c3n2)cc1

CP(CC(F)F)c1ccc(NC(=O)c2nnc3nn[n-]c3n2)cc1: N | 309.3
CP(CC(F)F)c1ccc([N-]C(=O)c2nnc3nn[nH]c3n2)cc1: N | 334.0

## NC(=O)SC1(C(F)F)CCCO1

[NH-]C(=O)SC1(C(F)F)CCCO1: N | 343.4